A relaxed molecule: calculated positions (pm); atoms in the order of the SMILES, hydrogens last

{"atoms": ["C", "S", "C", "C", "O", "H", "H", "H", "H", "H", "H", "H", "H"],
 "positions": [[96.7, -159.7, -53.4], [131.1, 16.0, -74.1], [36.2, 82.6, 64.6], [-113.8, 76.0, 41.8], [-152.5, 144.4, -75.2], [128.7, -193.1, 45.0], [-8.6, -182.3, -67.9], [154.5, -212.0, -129.1], [67.5, 186.5, 73.6], [64.4, 29.9, 156.0], [-165.2, 124.4, 124.7], [-146.8, -28.4, 38.8], [-92.4, 115.7, -144.9]]}

Bonds of each atom but hydrogen, with their lengths:
C1: S2 180.2, H6 108.7, H7 108.7, H8 108.7
S2: C1 180.2, C3 180.8
C3: S2 180.8, C4 151.9, H9 108.9, H10 109.2
C4: C3 151.9, O5 140.9, H11 108.9, H12 109.5
O5: C4 140.9, H13 96.4

SMILES: CSCCO